# Bond lengths and angles (calculated, isolated molecules, atoms numbered as in the SMILES, hydrogens last)

## CCO[C@H]1C[C@@H](C(=O)OC(=O)O)CO[C@]1(Cc1ncno1)C(N)=O

bond	length (Å)
C1-C2	1.507
C2-O3	1.425
O3-C4	1.405
C4-C5	1.522
C5-C6	1.519
C6-C7	1.504
C7=O8	1.188
C7-O9	1.391
O9-C10	1.363
C10=O11	1.189
C10-O12	1.334
C6-C13	1.527
C13-O14	1.419
O14-C15	1.426
C15-C16	1.535
C16-C17	1.483
C17:N18	1.298
N18:C19	1.373
C19:N20	1.300
N20:O21	1.402
C15-C22	1.536
C22-N23	1.351
C22=O24	1.216
C15-C4	1.550
O21:C17	1.335

angle	value (degrees)
C1-C2-O3	107.6
C2-O3-C4	114.7
O3-C4-C5	108.4
O3-C4-C15	110.4
C5-C4-C15	111.4
C4-C5-C6	111.1
C5-C6-C7	111.3
C5-C6-C13	109.3
C7-C6-C13	110.5
C6-C7-O8	127.3
C6-C7-O9	109.2
O8-C7-O9	123.4
C7-O9-C10	118.5
O9-C10-O11	126.3

## CCO[C@H]1C[C@@H](C(=O)OC(=O)O)CO[C@@]1(Cc1ncno1)C(N)=O

bond	length (Å)
C1-C2	1.508
C2-O3	1.422
O3-C4	1.416
C4-C5	1.523
C5-C6	1.534
C6-C7	1.500
C7=O8	1.189
C7-O9	1.395
O9-C10	1.361
C10=O11	1.190
C10-O12	1.334
C6-C13	1.521
C13-O14	1.422
O14-C15	1.409
C15-C16	1.535
C16-C17	1.485
C17:N18	1.297
N18:C19	1.372
C19:N20	1.301
N20:O21	1.399
C15-C22	1.552
C22-N23	1.350
C22=O24	1.214
C15-C4	1.539
O21:C17	1.334

angle	value (degrees)
C1-C2-O3	108.0
C2-O3-C4	113.8
O3-C4-C5	112.6
O3-C4-C15	110.3
C5-C4-C15	110.4
C4-C5-C6	108.7
C5-C6-C7	110.4
C5-C6-C13	109.8
C7-C6-C13	111.1
C6-C7-O8	127.5
C6-C7-O9	109.6
O8-C7-O9	122.9
C7-O9-C10	117.8
O9-C10-O11	126.0

## CO[C@H]1CCC[C@H]1F

bond	length (Å)
C1-O2	1.410
O2-C3	1.401
C3-C4	1.523
C4-C5	1.542
C5-C6	1.546
C6-C7	1.514
C7-F8	1.392
C7-C3	1.528

angle	value (degrees)
C1-O2-C3	113.1
O2-C3-C4	110.2
O2-C3-C7	116.1
C4-C3-C7	103.3
C3-C4-C5	105.2
C4-C5-C6	105.8
C5-C6-C7	105.2
C6-C7-F8	109.4
C6-C7-C3	103.0
F8-C7-C3	108.6

## OCC[C@]12CC[C@H](Cn3cncn3)[C@H](OC(F)(F)F)[C@H]1C2

bond	length (Å)
O1-C2	1.417
C2-C3	1.523
C3-C4	1.511
C4-C5	1.528
C5-C6	1.525
C6-C7	1.524
C7-C8	1.527
C8-N9	1.448
N9:C10	1.343
C10:N11	1.320
N11:C12	1.358
C12:N13	1.323
C7-C14	1.522
C14-O15	1.467
O15-C16	1.338
C16-F17	1.319
C16-F18	1.337
C16-F19	1.342
C14-C20	1.498
C20-C21	1.502
C20-C4	1.515
C21-C4	1.505
N13:N9	1.353

angle	value (degrees)
O1-C2-C3	113.1
C2-C3-C4	113.2
C3-C4-C5	116.0
C3-C4-C20	116.4
C3-C4-C21	118.3
C5-C4-C20	118.5
C5-C4-C21	116.3
C20-C4-C21	59.7
C4-C5-C6	114.1
C5-C6-C7	111.2
C6-C7-C8	112.9
C6-C7-C14	109.8
C8-C7-C14	110.5
C7-C8-N9	111.9

## CC(=O)c1cc(O)no1

bond	length (Å)
C1-C2	1.500
C2=O3	1.212
C2-C4	1.483
C4:C5	1.356
C5:C6	1.416
C6-O7	1.338
C6:N8	1.310
N8:O9	1.391
O9:C4	1.348

angle	value (degrees)
C1-C2-O3	123.9
C1-C2-C4	117.2
O3-C2-C4	119.0
C2-C4-C5	131.3
C2-C4-O9	117.9
C5-C4-O9	110.8
C4-C5-C6	102.6
C5-C6-O7	125.2
C5-C6-N8	112.9
O7-C6-N8	121.9
C6-N8-O9	105.2
N8-O9-C4	108.6